Computed effects of one substituent (isolated molecules, 298.15 K, ±2 kJ/mol)

Bond dissociation enthalpy

substituent: molecule, product, bond dissociation enthalpy (kJ/mol)
methoxy: COCOCC(C)(C)C, COCO[CH]C(C)(C)C + [H], 404
carbamoyl: CC(C)(C)COCC(N)=O, CC(C)(C)[CH]OCC(N)=O + [H], 405
acetamido: CC(=O)NCOCC(C)(C)C, CC(=O)NCO[CH]C(C)(C)C + [H], 403
formyl: CC(C)(C)COCC=O, CC(C)(C)[CH]OCC=O + [H], 402
vinyl: C=CCOCC(C)(C)C, C=CCO[CH]C(C)(C)C + [H], 402

methylthio: CSc1ccc2c(CO)c[nH]c2c1, CSc1ccc2c(CO)[c][nH]c2c1 + [H], 499
fluoro: OCc1c[nH]c2cc(F)ccc12, OCc1[c][nH]c2cc(F)ccc12 + [H], 500
benzyl: OCc1c[nH]c2cc(Cc3ccccc3)ccc12, OCc1[c][nH]c2cc(Cc3ccccc3)ccc12 + [H], 499
acetyl: CC(=O)c1ccc2c(CO)c[nH]c2c1, CC(=O)c1ccc2c(CO)[c][nH]c2c1 + [H], 499
phenyl: OCc1c[nH]c2cc(-c3ccccc3)ccc12, OCc1[c][nH]c2cc(-c3ccccc3)ccc12 + [H], 499

Deprotonation enthalpy

substituent: molecule, product, deprotonation enthalpy (kJ/mol)
vinyl: C=CCCC(C#N)C=C, C=CCC[C-](C#N)C=C, 1477
H: C=CCCCC#N, C=CCC[CH-]C#N, 1562
cyanomethyl: C=CCCC(C#N)CC#N, C=CCC[C-](C#N)CC#N, 1508
cyclopropyl: C=CCCC(C#N)C1CC1, C=CCC[C-](C#N)C1CC1, 1553
amino: C=CCCC(N)C#N, C=CCC[C-](N)C#N, 1566